Computed conformers (isolated molecules, atoms numbered as in the SMILES, hydrogens last, ±0.1 kcal/mol)

**CS(=O)(=O)[C@@H]1CC[C@H](CF)C1**

conformer,shape,ΔE (kcal/mol)
1,C1-S2-C5-C6 179°; C7-C8-C9-F10 -178°,0.00
2,C1-S2-C5-C6 -70°; C7-C8-C9-F10 64°,0.40
3,C1-S2-C5-C6 -180°; C7-C8-C9-F10 65°,0.49
4,C1-S2-C5-C6 -62°; C7-C8-C9-F10 178°,0.95
5,C1-S2-C5-C6 56°; C7-C8-C9-F10 -59°,1.05

**NC[C@@H]1O[C@H](C(F)(F)F)[C@@H](F)C[C@@H]1C(F)(F)F**

conformer,shape,ΔE (kcal/mol)
1,H18-N1-C2-C3 66°; N1-C2-C3-O4 -68°; O4-C5-C6-F7 176°; C12-C13-C14-F15 51°; C2 on C3 equatorial; C6 on C5 equatorial; F11 on C10 equatorial; C14 on C13 axial,0.00
2,H18-N1-C2-C3 148°; N1-C2-C3-O4 -178°; O4-C5-C6-F7 -64°; C12-C13-C14-F15 170°; C2 on C3 equatorial; C6 on C5 equatorial; F11 on C10 equatorial; C14 on C13 axial,0.29
3,H18-N1-C2-C3 -62°; N1-C2-C3-O4 -64°; O4-C5-C6-F7 176°; C12-C13-C14-F15 51°; C2 on C3 equatorial; C6 on C5 equatorial; F11 on C10 equatorial; C14 on C13 axial,0.80
4,H18-N1-C2-C3 -66°; N1-C2-C3-O4 -177°; O4-C5-C6-F7 -64°; C12-C13-C14-F15 -69°; C2 on C3 equatorial; C6 on C5 equatorial; F11 on C10 equatorial; C14 on C13 axial,1.76